Calculated proton affinities of CSN1CCC(C(C)=O)C1 (isolated molecules, 298.15 K, ±0.02 eV):

| ion formed | atom | proton affinity (eV) |
| --- | --- | --- |
| CS[NH+]1CCC(C(C)=O)C1 | N | 9.881 |